## Electron affinities of radicals (calculated, isolated molecules, 298.15 K, ±0.02 eV)

radical: anion, electron affinity (eV)
- CC(C)(C)N1CC[C](C(=O)O)CC1: CC(C)(C)N1CC[C-](C(=O)O)CC1, 1.590
- CS(=O)[C](O)C(O)C=O: CS(=O)[C-](O)C(O)C=O, 1.762
- C[CH]S(=O)(=O)NCCC: C[CH-]S(=O)(=O)NCCC, 1.878
- CS(=O)C(O)[C](O)C=O: CS(=O)C(O)[C-](O)C=O, 2.187
- [CH2]S(=O)C(O)C(O)C=O: [CH2-]S(=O)C(O)C(O)C=O, 2.390
- CS(=O)(=O)[C](Br)CC(F)F: CS(=O)(=O)[C-](Br)CC(F)F, 2.626
- CCC[N]S(=O)(=O)CC: CCC[N-]S(=O)(=O)CC, 2.886
- [CH2]S(=O)(=O)C(Br)CC(F)F: [CH2-]S(=O)(=O)C(Br)CC(F)F, 2.915
- [NH]C(=O)c1ccc(C2CC2)o1: [NH-]C(=O)c1ccc(C2CC2)o1, 2.992
- CC(C)(C)N1CCC(C([O])=O)CC1: CC(C)(C)N1CCC(C(=O)[O-])CC1, 3.444
- CS(=O)C(O)C([O])C=O: CS(=O)C(O)C([O-])C=O, 3.503